Distorted molecules, calculated positions (pm), relaxed positions (pm), forces (nN, ±0.014) and work on the way back, half of force times distance (zJ). Atoms in the order of the SMILES, hydrogens last

COC[C@@](O)(Cc1ccc(C(F)(F)F)cc1)OC:

atom x y z x0 y0 z0 Fx Fy Fz work
C1 64.8 -239.7 -411.4 64.8 -239.7 -411.4 -0.021 -0.003 0.023 0
O2 73.9 -158.6 -296.4 73.9 -158.6 -296.4 -0.030 0.018 0.027 0
C3 -53.1 -115.8 -254.4 -53.1 -115.8 -254.4 0.001 -0.067 0.005 0
C4 -38.1 -30.2 -129.5 -38.1 -30.2 -129.5 -0.006 0.023 0.024 0
O5 -169.4 13.0 -102.6 -169.4 13.0 -102.6 0.011 0.010 0.043 0
C6 20.2 -111.5 -13.5 20.2 -111.5 -13.5 0.069 0.021 -0.024 0
C7 17.3 -36.1 116.4 17.3 -36.1 116.4 0.063 0.283 0.358 0
C8 116.0 57.5 147.8 116.0 57.5 147.8 1.022 1.870 1.755 0
C9 116.3 135.5 268.0 110.1 129.8 266.1 -8.071 -7.607 -2.488 49
C10 4.5 109.5 354.4 4.5 109.5 354.4 2.354 1.262 -0.717 0
C11 -2.3 184.7 483.8 -2.3 184.7 483.8 -0.234 -0.121 0.089 0
F12 -127.4 223.7 511.8 -127.4 223.7 511.8 -0.064 0.066 0.078 0
F13 38.4 109.7 587.3 38.4 109.7 587.3 0.034 -0.011 0.052 0
F14 74.1 294.3 482.8 74.1 294.3 482.8 0.018 0.022 0.006 0
C15 -94.4 16.5 325.0 -94.4 16.5 325.0 0.416 0.171 -0.219 0
C16 -87.5 -55.7 206.5 -87.5 -55.7 206.5 -0.061 -0.046 0.001 0
O17 49.0 78.3 -146.6 49.0 78.3 -146.6 -0.013 -0.001 -0.017 0
C18 22.9 160.0 -259.5 22.9 160.0 -259.5 0.006 -0.030 -0.030 0
H19 20.7 -184.6 -495.0 20.7 -184.6 -495.0 -0.005 0.005 -0.014 0
H20 165.6 -270.2 -437.6 165.6 -270.2 -437.6 0.020 0.001 -0.005 0
H21 3.9 -328.5 -392.1 3.9 -328.5 -392.1 0.009 -0.005 -0.008 0
H22 -103.2 -57.6 -332.5 -103.2 -57.6 -332.5 0.000 0.009 -0.012 0
H23 -117.6 -201.0 -230.1 -117.6 -201.0 -230.1 0.027 0.034 -0.016 0
H24 -167.8 58.7 -17.8 -167.8 58.7 -17.8 0.001 -0.015 -0.050 0
H25 121.9 -139.0 -40.7 121.9 -139.0 -40.7 -0.003 0.013 -0.009 0
H26 -38.7 -202.8 -4.2 -38.7 -202.8 -4.2 0.006 0.011 0.018 0
H27 196.7 74.3 78.1 196.7 74.3 78.1 0.016 -0.149 -0.237 0
H28 186.6 202.2 289.6 186.6 202.2 289.6 4.365 4.132 1.315 0
H29 -176.3 0.7 393.9 -176.3 0.7 393.9 0.060 0.065 0.012 0
H30 -164.3 -128.4 183.6 -164.3 -128.4 183.6 0.011 0.014 -0.001 0
H31 55.3 110.8 -351.3 55.3 110.8 -351.3 -0.006 0.015 0.021 0
H32 -82.8 185.7 -266.3 -82.8 185.7 -266.3 0.001 0.001 0.017 0
H33 81.0 250.7 -245.5 81.0 250.7 -245.5 0.002 0.008 0.001 0

Sum of the work: 49 zJ. Energy above the relaxed shape: 47 zJ

C#C[C@@H]1O[C@H]1Cc1ccccc1:

atom x y z x0 y0 z0 Fx Fy Fz work
C1 -248.7 173.7 -426.0 -248.8 174.0 -407.1 25.271 4.119 35.036 330
C2 -181.6 192.0 -306.9 -170.4 177.0 -315.6 -4.549 -3.181 -11.755 50
C3 -71.8 182.0 -195.9 -78.0 182.4 -205.1 -4.396 0.300 -6.427 43
O4 24.3 71.3 -201.5 25.5 83.0 -202.5 0.830 2.543 -1.806 16
C5 -75.7 73.5 -104.4 -76.1 77.6 -102.3 -0.498 -0.636 0.482 -1
C6 -32.1 108.6 25.8 -32.5 106.5 38.6 1.871 2.117 10.731 66
C7 36.9 -7.7 100.2 34.6 -12.7 101.7 -2.380 -2.948 2.532 12
C8 159.0 -58.6 52.5 159.7 -55.0 56.5 -8.403 -5.122 11.201 10
C9 216.9 -163.8 115.9 221.1 -166.3 112.6 -4.637 -1.916 2.485 -11
C10 149.1 -242.6 217.0 158.2 -236.8 214.8 6.009 5.381 -7.002 51
C11 38.2 -192.8 262.0 33.6 -195.5 260.2 -7.767 -1.887 6.003 15
C12 -24.6 -84.4 211.5 -27.7 -84.1 203.7 0.771 5.354 -5.307 20
H13 -302.2 167.2 -491.1 -317.3 170.6 -488.1 -17.303 -1.886 -20.781 96
H14 -41.1 283.2 -172.7 -44.5 281.5 -177.0 0.880 -0.603 0.725 -3
H15 -133.8 -15.3 -108.9 -145.0 -5.3 -115.3 -1.954 -0.261 -0.457 11
H16 -112.8 141.6 102.3 -120.1 134.8 97.1 0.689 -1.091 -2.752 8
H17 33.6 202.1 37.7 35.5 191.9 36.7 -0.825 -2.215 -1.582 11
H18 197.6 -5.6 -11.7 208.3 -0.7 -23.5 7.215 7.635 -10.902 122
H19 305.7 -192.4 79.6 318.0 -197.9 76.6 5.254 -2.092 -1.530 40
H20 204.0 -315.2 256.5 206.1 -323.2 258.6 2.674 -5.199 2.712 26
H21 -22.2 -244.6 343.4 -15.9 -249.8 339.6 1.766 0.791 -1.494 6
H22 -119.9 -59.7 253.6 -124.6 -52.1 239.6 -0.516 0.797 -0.114 5

Sum of the work: 926 zJ. Energy above the relaxed shape: 863 zJ

Nc1ccc(-c2cncs2)cc1:

atom x y z x0 y0 z0 Fx Fy Fz work
N1 225.5 -31.8 314.9 219.9 -30.7 315.0 -3.592 -4.451 0.612 8
C2 139.7 -22.1 201.0 137.8 -15.9 203.3 0.113 4.265 -0.510 13
C3 38.7 -110.5 161.1 50.2 -117.8 165.3 9.944 -5.531 14.439 108
C4 -34.5 -107.3 59.9 -27.3 -105.4 51.1 -6.559 3.399 -15.143 46
C5 -17.2 2.4 -37.5 -18.9 8.4 -29.8 1.940 1.681 6.478 28
C6 -94.9 20.0 -158.6 -99.3 18.9 -151.6 1.603 0.680 3.218 7
C7 -140.6 -76.7 -235.8 -143.3 -81.0 -234.2 -1.724 -4.578 -3.989 9
N8 -217.1 -42.7 -349.1 -217.7 -42.6 -342.9 1.457 2.313 3.025 9
C9 -226.2 90.3 -342.5 -230.6 86.8 -344.3 0.379 -4.734 -0.159 8
S10 -150.9 167.8 -216.2 -154.7 169.7 -214.0 0.400 2.641 0.713 3
C11 70.8 110.2 18.4 69.0 109.9 8.8 -6.713 -1.666 -10.769 58
C12 146.3 97.1 123.3 146.0 98.3 123.5 1.652 -3.969 5.361 -2
H13 179.1 -94.7 388.5 185.0 -94.3 384.5 1.925 2.203 -2.297 11
H14 246.9 56.9 354.8 250.5 55.8 356.0 0.072 0.862 0.269 0
H15 45.0 -205.9 224.6 42.2 -206.9 226.2 -1.135 1.994 -1.241 0
H16 -100.4 -188.0 30.4 -96.5 -184.3 25.1 -0.127 0.039 0.475 -1
H17 -117.9 -182.0 -219.9 -121.1 -185.7 -220.0 -0.114 0.475 -0.070 -1
H18 -279.5 138.0 -414.6 -284.5 140.9 -420.5 -2.121 2.633 -2.875 18
H19 75.8 197.7 -49.8 78.6 198.5 -52.4 0.287 -0.583 1.293 -2
H20 205.8 176.7 150.5 214.2 177.7 150.8 2.312 2.327 1.171 11

Sum of the work: 329 zJ. Energy above the relaxed shape: 319 zJ